Proton affinities, calculated (gas phase, 298.15 K, ±0.5 kcal/mol):

CC(C)C1COC(S)C1

ion formed           atom  proton affinity (kcal/mol)
CC(C)C1C[OH+]C(S)C1  O     199.4

CC(=O)NCC(CC=O)N(C)C

ion formed                atom  proton affinity (kcal/mol)
CC(=O)NCC(CC=O)[NH+](C)C  N     241.3

CS(=O)(=O)OCC(=O)O

ion formed              atom  proton affinity (kcal/mol)
CS(=O)(=O)OCC(O)=[OH+]  O     196.4
CS(=O)(=[OH+])OCC(=O)O  O     196.2
CS(=O)(=O)[OH+]CC(=O)O  O     178.1

O=Cc1ccc(C(F)(F)F)o1

ion formed                atom  proton affinity (kcal/mol)
[OH+]=Cc1ccc(C(F)(F)F)o1  O     193.3

C=CCC(=O)C=CCS

ion formed          atom  proton affinity (kcal/mol)
C=CCC(=[OH+])C=CCS  O     208.9

CSc1cc(N)no1

ion formed         atom  proton affinity (kcal/mol)
CSc1cc(N)[nH+]o1   N     218.7
CSc1cc([NH3+])no1  N     201.6
C[SH+]c1cc(N)no1   S     189.7